## Calculated reaction enthalpies from bond strengths (gas phase, 298.15 K, bond dissociation enthalpies in kJ/mol, machine-learned potential, ±2 kJ/mol)

CC(=O)COCOC(C)=O + F (hydrogen fluoride) → CC(=O)COCF + CC(=O)O (acetic acid); broken C-O in CC(=O)COCOC(C)=O 377.3, F-H in F (hydrogen fluoride) 570.3; formed C-F in CC(=O)COCF 484.5, O-H in CC(=O)O (acetic acid) 457.3; ΔH 947.6 - 941.8 = 5.8 kJ/mol

COc1cc2ccc(C(=O)O)cc2o1 + OO (hydrogen peroxide) → COc1cc2ccc(O)cc2o1 + O=C(O)O; broken C-C in COc1cc2ccc(C(=O)O)cc2o1 453.6, O-O in OO (hydrogen peroxide) 209.5; formed C-O in COc1cc2ccc(O)cc2o1 462.9, C-O in O=C(O)O 465.2; ΔH 663.1 - 928.1 = -265.0 kJ/mol

C=CCC(=NC)c1ccc(N)cc1 + C (methane) → CN=C(C)c1ccc(N)cc1 + C=CC (propene); broken C-C in C=CCC(=NC)c1ccc(N)cc1 297.7, C-H in C (methane) 438.0; formed C-C in CN=C(C)c1ccc(N)cc1 360.2, C-H in C=CC (propene) 365.6; ΔH 735.7 - 725.8 = 9.9 kJ/mol